# Vibrations, calculated (isolated molecules, harmonic)

## C#C[C@H](OCNC#N)OB(O)n1nc(Cl)nc1NO, C7H8BClN6O4

Frequencies (harmonic, cm-1): 18, 29, 42, 54, 84, 94, 108, 110, 133, 142, 162, 187, 189, 218, 238, 246, 267, 331, 351, 360, 377, 413, 452, 488, 518, 528, 565, 600, 619, 632, 634, 645, 676, 677, 684, 703, 747, 783, 919, 941, 979, 1006, 1022, 1036, 1049, 1071, 1126, 1147, 1150, 1191, 1205, 1308, 1328, 1344, 1382, 1404, 1420, 1433, 1439, 1485, 1489, 1502, 1515, 1574, 1601, 2193, 2291, 3037, 3067, 3162, 3461, 3556, 3587, 3799, 3814
Zero-point energy: 114.6 kcal/mol
Entropy at 298.15 K (vibrations below 60 cm^-1 counted as 60): 594.7 J/(mol K)
Rotational constants (GHz): 0.562, 0.213, 0.199

## CC(C)[C@H]1CC(=O)N(CN)C1, C8H16N2O

Frequencies (harmonic, cm-1): 46, 62, 80, 120, 157, 188, 231, 250, 268, 308, 341, 368, 385, 435, 465, 534, 579, 622, 676, 774, 853, 867, 893, 906, 926, 932, 974, 992, 1057, 1061, 1096, 1123, 1147, 1178, 1188, 1205, 1214, 1249, 1270, 1284, 1324, 1342, 1349, 1362, 1393, 1405, 1408, 1419, 1424, 1460, 1473, 1489, 1494, 1500, 1513, 1518, 1535, 1664, 1764, 2974, 3002, 3027, 3028, 3031, 3041, 3078, 3082, 3100, 3105, 3112, 3117, 3130, 3142, 3509, 3600
Zero-point energy: 151.9 kcal/mol
Entropy at 298.15 K (vibrations below 60 cm^-1 counted as 60): 450.7 J/(mol K)
Rotational constants (GHz): 2.070, 0.639, 0.525